# Vibrations (computed, isolated molecules, harmonic)

## COc1ccc(-c2cc([SiH3])no2)cc1, C10H11NO2Si

Vibrational wavenumbers, cm⁻¹: 21, 44, 54, 80, 96, 144, 180, 229, 255, 274, 283, 381, 418, 419, 473, 508, 525, 606, 627, 647, 658, 683, 729, 739, 801, 814, 827, 849, 904, 933, 957, 961, 966, 972, 978, 995, 1030, 1071, 1083, 1131, 1173, 1183, 1198, 1214, 1290, 1302, 1333, 1340, 1396, 1446, 1459, 1481, 1508, 1517, 1546, 1612, 1635, 1668, 2262, 2264, 2294, 3026, 3096, 3162, 3191, 3207, 3212, 3225, 3272
Zero-point energy: 117.0 kcal/mol
Entropy at 298.15 K (vibrations below 60 cm^-1 counted as 60): 486.0 J/(mol K)
Rotational constants (GHz): 2.800, 0.224, 0.208

## C[S@@](=O)CCBr, C3H7BrOS

Vibrational wavenumbers, cm⁻¹: 74, 94, 125, 200, 212, 302, 357, 384, 652, 700, 728, 761, 935, 950, 978, 1079, 1103, 1127, 1210, 1297, 1304, 1335, 1450, 1459, 1475, 1495, 3043, 3053, 3106, 3122, 3150, 3160, 3180
Zero-point energy: 62.3 kcal/mol
Entropy at 298.15 K (vibrations below 60 cm^-1 counted as 60): 380.6 J/(mol K)
Rotational constants (GHz): 6.030, 0.616, 0.582